Computed bond dissociation enthalpy by substituent (gas phase, 298.15 K, ±0.5 kcal/mol)

substituent,molecule,product,bond dissociation enthalpy (kcal/mol)
acetamido,CC(=O)Nc1nc(N(C)C)co1,CC(=O)Nc1nc(N(C)C)[c]o1 + [H],110.0
carboxy,CN(C)c1coc(C(=O)O)n1,CN(C)c1[c]oc(C(=O)O)n1 + [H],115.7
hydroxy,CN(C)c1coc(O)n1,CN(C)c1[c]oc(O)n1 + [H],110.9
hydroxymethyl,CN(C)c1coc(CO)n1,CN(C)c1[c]oc(CO)n1 + [H],113.2
benzyl,CN(C)c1coc(Cc2ccccc2)n1,CN(C)c1[c]oc(Cc2ccccc2)n1 + [H],113.0
dimethylamino,CN(C)c1coc(N(C)C)n1,CN(C)c1[c]oc(N(C)C)n1 + [H],107.8
H,CN(C)c1cocn1,CN(C)c1[c]ocn1 + [H],113.8
ethyl,CCc1nc(N(C)C)co1,CCc1nc(N(C)C)[c]o1 + [H],112.4